## Bond lengths and angles, computed (isolated molecules, atoms numbered as in the SMILES, hydrogens last)

### C=C[C@@H](S/C=C\F)c1ccc(C#N)cc1

{"bond": "C1=C2", "length_angstrom": 1.333}
{"bond": "C2-C3", "length_angstrom": 1.496}
{"bond": "C3-S4", "length_angstrom": 1.835}
{"bond": "S4-C5", "length_angstrom": 1.746}
{"bond": "C5=C6", "length_angstrom": 1.328}
{"bond": "C6-F7", "length_angstrom": 1.340}
{"bond": "C3-C8", "length_angstrom": 1.508}
{"bond": "C8:C9", "length_angstrom": 1.393}
{"bond": "C9:C10", "length_angstrom": 1.387}
{"bond": "C10:C11", "length_angstrom": 1.395}
{"bond": "C11-C12", "length_angstrom": 1.434}
{"bond": "C12#N13", "length_angstrom": 1.158}
{"bond": "C11:C14", "length_angstrom": 1.396}
{"bond": "C14:C15", "length_angstrom": 1.386}
{"bond": "C15:C8", "length_angstrom": 1.396}
{"bond": "C1-H16", "length_angstrom": 1.080}
{"bond": "C1-H17", "length_angstrom": 1.082}
{"bond": "C2-H18", "length_angstrom": 1.084}
{"bond": "C3-H19", "length_angstrom": 1.090}
{"bond": "C5-H20", "length_angstrom": 1.081}
{"bond": "C6-H21", "length_angstrom": 1.078}
{"bond": "C9-H22", "length_angstrom": 1.081}
{"bond": "C10-H23", "length_angstrom": 1.080}
{"bond": "C14-H24", "length_angstrom": 1.080}
{"bond": "C15-H25", "length_angstrom": 1.081}

{"angle": "C1-C2-C3", "value_degrees": 123.3}
{"angle": "C2-C3-S4", "value_degrees": 111.3}
{"angle": "C2-C3-C8", "value_degrees": 112.1}
{"angle": "S4-C3-C8", "value_degrees": 106.8}
{"angle": "C3-S4-C5", "value_degrees": 99.4}
{"angle": "S4-C5-C6", "value_degrees": 123.4}
{"angle": "C5-C6-F7", "value_degrees": 121.8}
{"angle": "C3-C8-C9", "value_degrees": 119.9}
{"angle": "C3-C8-C15", "value_degrees": 120.8}
{"angle": "C9-C8-C15", "value_degrees": 119.2}
{"angle": "C8-C9-C10", "value_degrees": 120.7}
{"angle": "C9-C10-C11", "value_degrees": 119.6}
{"angle": "C10-C11-C12", "value_degrees": 120.0}
{"angle": "C10-C11-C14", "value_degrees": 120.1}

### C=C[C@@H](S/C=C/F)c1ccncc1

{"bond": "C1=C2", "length_angstrom": 1.332}
{"bond": "C2-C3", "length_angstrom": 1.496}
{"bond": "C3-S4", "length_angstrom": 1.838}
{"bond": "S4-C5", "length_angstrom": 1.750}
{"bond": "C5=C6", "length_angstrom": 1.328}
{"bond": "C6-F7", "length_angstrom": 1.339}
{"bond": "C3-C8", "length_angstrom": 1.505}
{"bond": "C8:C9", "length_angstrom": 1.390}
{"bond": "C9:C10", "length_angstrom": 1.390}
{"bond": "C10:N11", "length_angstrom": 1.334}
{"bond": "N11:C12", "length_angstrom": 1.336}
{"bond": "C12:C13", "length_angstrom": 1.389}
{"bond": "C13:C8", "length_angstrom": 1.393}
{"bond": "C1-H14", "length_angstrom": 1.082}
{"bond": "C1-H15", "length_angstrom": 1.080}
{"bond": "C2-H16", "length_angstrom": 1.084}
{"bond": "C3-H17", "length_angstrom": 1.090}
{"bond": "C5-H18", "length_angstrom": 1.082}
{"bond": "C6-H19", "length_angstrom": 1.080}
{"bond": "C9-H20", "length_angstrom": 1.081}
{"bond": "C10-H21", "length_angstrom": 1.082}
{"bond": "C12-H22", "length_angstrom": 1.082}
{"bond": "C13-H23", "length_angstrom": 1.081}

{"angle": "C1-C2-C3", "value_degrees": 123.3}
{"angle": "C2-C3-S4", "value_degrees": 110.5}
{"angle": "C2-C3-C8", "value_degrees": 112.6}
{"angle": "S4-C3-C8", "value_degrees": 107.1}
{"angle": "C3-S4-C5", "value_degrees": 99.7}
{"angle": "S4-C5-C6", "value_degrees": 119.3}
{"angle": "C5-C6-F7", "value_degrees": 121.1}
{"angle": "C3-C8-C9", "value_degrees": 120.7}
{"angle": "C3-C8-C13", "value_degrees": 121.8}
{"angle": "C9-C8-C13", "value_degrees": 117.5}
{"angle": "C8-C9-C10", "value_degrees": 119.1}
{"angle": "C9-C10-N11", "value_degrees": 123.8}
{"angle": "C10-N11-C12", "value_degrees": 116.6}
{"angle": "N11-C12-C13", "value_degrees": 124.0}

### C=C[C@@H](S/C=C/N(C)C)C(C)=O

{"bond": "C1=C2", "length_angstrom": 1.332}
{"bond": "C2-C3", "length_angstrom": 1.487}
{"bond": "C3-S4", "length_angstrom": 1.853}
{"bond": "S4-C5", "length_angstrom": 1.746}
{"bond": "C5=C6", "length_angstrom": 1.350}
{"bond": "C6-N7", "length_angstrom": 1.367}
{"bond": "N7-C8", "length_angstrom": 1.450}
{"bond": "N7-C9", "length_angstrom": 1.445}
{"bond": "C3-C10", "length_angstrom": 1.514}
{"bond": "C10-C11", "length_angstrom": 1.506}
{"bond": "C10=O12", "length_angstrom": 1.213}
{"bond": "C1-H13", "length_angstrom": 1.080}
{"bond": "C1-H14", "length_angstrom": 1.082}
{"bond": "C2-H15", "length_angstrom": 1.082}
{"bond": "C3-H16", "length_angstrom": 1.091}
{"bond": "C5-H17", "length_angstrom": 1.080}
{"bond": "C6-H18", "length_angstrom": 1.083}
{"bond": "C8-H19", "length_angstrom": 1.087}
{"bond": "C8-H20", "length_angstrom": 1.088}
{"bond": "C8-H21", "length_angstrom": 1.095}
{"bond": "C9-H22", "length_angstrom": 1.087}
{"bond": "C9-H23", "length_angstrom": 1.088}
{"bond": "C9-H24", "length_angstrom": 1.096}
{"bond": "C11-H25", "length_angstrom": 1.086}
{"bond": "C11-H26", "length_angstrom": 1.092}
{"bond": "C11-H27", "length_angstrom": 1.088}

{"angle": "C1-C2-C3", "value_degrees": 123.3}
{"angle": "C2-C3-S4", "value_degrees": 112.7}
{"angle": "C2-C3-C10", "value_degrees": 113.8}
{"angle": "S4-C3-C10", "value_degrees": 104.9}
{"angle": "C3-S4-C5", "value_degrees": 101.9}
{"angle": "S4-C5-C6", "value_degrees": 119.9}
{"angle": "C5-C6-N7", "value_degrees": 126.9}
{"angle": "C6-N7-C8", "value_degrees": 116.5}
{"angle": "C6-N7-C9", "value_degrees": 117.6}
{"angle": "C8-N7-C9", "value_degrees": 115.1}
{"angle": "C3-C10-C11", "value_degrees": 116.2}
{"angle": "C3-C10-O12", "value_degrees": 121.4}
{"angle": "C11-C10-O12", "value_degrees": 122.4}

### C=C[C@@H](S/C=C\N(C)C)C(C)=O

{"bond": "C1=C2", "length_angstrom": 1.332}
{"bond": "C2-C3", "length_angstrom": 1.494}
{"bond": "C3-S4", "length_angstrom": 1.839}
{"bond": "S4-C5", "length_angstrom": 1.752}
{"bond": "C5=C6", "length_angstrom": 1.351}
{"bond": "C6-N7", "length_angstrom": 1.377}
{"bond": "N7-C8", "length_angstrom": 1.452}
{"bond": "N7-C9", "length_angstrom": 1.453}
{"bond": "C3-C10", "length_angstrom": 1.520}
{"bond": "C10-C11", "length_angstrom": 1.507}
{"bond": "C10=O12", "length_angstrom": 1.211}
{"bond": "C1-H13", "length_angstrom": 1.080}
{"bond": "C1-H14", "length_angstrom": 1.082}
{"bond": "C2-H15", "length_angstrom": 1.084}
{"bond": "C3-H16", "length_angstrom": 1.090}
{"bond": "C5-H17", "length_angstrom": 1.079}
{"bond": "C6-H18", "length_angstrom": 1.085}
{"bond": "C8-H19", "length_angstrom": 1.097}
{"bond": "C8-H20", "length_angstrom": 1.087}
{"bond": "C8-H21", "length_angstrom": 1.088}
{"bond": "C9-H22", "length_angstrom": 1.085}
{"bond": "C9-H23", "length_angstrom": 1.088}
{"bond": "C9-H24", "length_angstrom": 1.096}
{"bond": "C11-H25", "length_angstrom": 1.088}
{"bond": "C11-H26", "length_angstrom": 1.085}
{"bond": "C11-H27", "length_angstrom": 1.091}

{"angle": "C1-C2-C3", "value_degrees": 123.0}
{"angle": "C2-C3-S4", "value_degrees": 107.6}
{"angle": "C2-C3-C10", "value_degrees": 114.1}
{"angle": "S4-C3-C10", "value_degrees": 107.8}
{"angle": "C3-S4-C5", "value_degrees": 100.6}
{"angle": "S4-C5-C6", "value_degrees": 127.2}
{"angle": "C5-C6-N7", "value_degrees": 130.5}
{"angle": "C6-N7-C8", "value_degrees": 115.0}
{"angle": "C6-N7-C9", "value_degrees": 119.5}
{"angle": "C8-N7-C9", "value_degrees": 112.6}
{"angle": "C3-C10-C11", "value_degrees": 117.9}
{"angle": "C3-C10-O12", "value_degrees": 119.9}
{"angle": "C11-C10-O12", "value_degrees": 122.2}

### C=C[C@@H](S/C=C/N(C)C)C1CCC1

{"bond": "C1=C2", "length_angstrom": 1.333}
{"bond": "C2-C3", "length_angstrom": 1.491}
{"bond": "C3-S4", "length_angstrom": 1.831}
{"bond": "S4-C5", "length_angstrom": 1.752}
{"bond": "C5=C6", "length_angstrom": 1.347}
{"bond": "C6-N7", "length_angstrom": 1.377}
{"bond": "N7-C8", "length_angstrom": 1.444}
{"bond": "N7-C9", "length_angstrom": 1.449}
{"bond": "C3-C10", "length_angstrom": 1.515}
{"bond": "C10-C11", "length_angstrom": 1.545}
{"bond": "C11-C12", "length_angstrom": 1.545}
{"bond": "C12-C13", "length_angstrom": 1.545}
{"bond": "C13-C10", "length_angstrom": 1.546}
{"bond": "C1-H14", "length_angstrom": 1.081}
{"bond": "C1-H15", "length_angstrom": 1.082}
{"bond": "C2-H16", "length_angstrom": 1.085}
{"bond": "C3-H17", "length_angstrom": 1.093}
{"bond": "C5-H18", "length_angstrom": 1.081}
{"bond": "C6-H19", "length_angstrom": 1.084}
{"bond": "C8-H20", "length_angstrom": 1.088}
{"bond": "C8-H21", "length_angstrom": 1.088}
{"bond": "C8-H22", "length_angstrom": 1.098}
{"bond": "C9-H23", "length_angstrom": 1.088}
{"bond": "C9-H24", "length_angstrom": 1.089}
{"bond": "C9-H25", "length_angstrom": 1.097}
{"bond": "C10-H26", "length_angstrom": 1.093}
{"bond": "C11-H27", "length_angstrom": 1.091}
{"bond": "C11-H28", "length_angstrom": 1.087}
{"bond": "C12-H29", "length_angstrom": 1.089}
{"bond": "C12-H30", "length_angstrom": 1.087}
{"bond": "C13-H31", "length_angstrom": 1.091}
{"bond": "C13-H32", "length_angstrom": 1.088}

{"angle": "C1-C2-C3", "value_degrees": 123.9}
{"angle": "C2-C3-S4", "value_degrees": 110.6}
{"angle": "C2-C3-C10", "value_degrees": 112.1}
{"angle": "S4-C3-C10", "value_degrees": 107.2}
{"angle": "C3-S4-C5", "value_degrees": 101.0}
{"angle": "S4-C5-C6", "value_degrees": 119.9}
{"angle": "C5-C6-N7", "value_degrees": 126.6}
{"angle": "C6-N7-C8", "value_degrees": 117.1}
{"angle": "C6-N7-C9", "value_degrees": 116.0}
{"angle": "C8-N7-C9", "value_degrees": 114.8}
{"angle": "C3-C10-C11", "value_degrees": 119.0}
{"angle": "C3-C10-C13", "value_degrees": 118.0}
{"angle": "C11-C10-C13", "value_degrees": 88.2}
{"angle": "C10-C11-C12", "value_degrees": 88.1}